# Bonds broken and formed (calculated, isolated molecules, 298.15 K, bond dissociation enthalpies in kJ/mol, ±3 kJ/mol)

CSc1cccc(C(=O)NCC(=O)O)c1 + ammonia (N) → Nc1cccc(C(=O)NCC(=O)O)c1 + methanethiol (CS); broken C-S in CSc1cccc(C(=O)NCC(=O)O)c1 363.8, N-H in ammonia (N) 448.6; formed C-N in Nc1cccc(C(=O)NCC(=O)O)c1 437.9, S-H in methanethiol (CS) 360.3; ΔH 812.4 - 798.2 = 14.2 kJ/mol

CSc1cccc(C(=O)NCC(N)=O)c1 + hydrogen ([H][H]) → methylthiobenzene (CSc1ccccc1) + NC(=O)CNC=O; broken C-C in CSc1cccc(C(=O)NCC(N)=O)c1 429.7, H-H in hydrogen ([H][H]) 435.4; formed C-H in methylthiobenzene (CSc1ccccc1) 466.4, C-H in NC(=O)CNC=O 398.2; ΔH 865.1 - 864.6 = 0.5 kJ/mol

CSc1cccc(C(=O)NCC2CC2)c1 + ammonia (N) → NNCC1CC1 + CSc1cccc(C=O)c1; broken N-C in CSc1cccc(C(=O)NCC2CC2)c1 403.5, N-H in ammonia (N) 448.6; formed N-N in NNCC1CC1 269.5, C-H in CSc1cccc(C=O)c1 381.3; ΔH 852.1 - 650.8 = 201.3 kJ/mol

CSc1cccc(C(=O)NC[N+](=O)[O-])c1 + chlorine (ClCl) → hydrogen chloride (Cl) + O=C(NC[N+](=O)[O-])c1cccc(SCCl)c1; broken H-C in CSc1cccc(C(=O)NC[N+](=O)[O-])c1 396.6, Cl-Cl in chlorine (ClCl) 242.0; formed H-Cl in hydrogen chloride (Cl) 431.1, C-Cl in O=C(NC[N+](=O)[O-])c1cccc(SCCl)c1 315.1; ΔH 638.6 - 746.2 = -107.6 kJ/mol